Isomers, computed (gas phase, 298.15 K)

C10H11FS2 (±2 kJ/mol):

isomer: ΔH relative to the lowest isomer listed (kJ/mol)
C=CCSSCc1ccc(F)cc1: 0
C=C[C@H](S/C=C/CF)c1cccs1: 116

C9H14O3 (±0.9 kJ/mol):

O=C(O)CC/C(O)=C/C1CCC1: 0
O=C(O)CC/C(O)=C\C1CCC1: 8

C5H11NS (±0.7 kJ/mol):

CN(C)/C=C/CS: 0
CN(C)/C=C\CS: 19

C11H11N3OS (±3 kJ/mol):

C[S@](=O)c1nccc(-c2ccc(N)cc2)n1: 0
C[C@H]1CCc2coc(/C=C/c3nnns3)c21: 154

C3H8ClFSi (±1.2 kJ/mol):

F[C@H](Cl)CC[SiH3]: 0
FCC[C@H]([SiH3])Cl: 14

C15H20N2O (±1.2 kJ/mol):

C(=C\[C@H]1O[C@H]2CCCNCN[C@@H]12)/c1ccccc1: 0
C(=C/[C@H]1O[C@@H]2CCCNCN[C@H]12)/c1ccccc1: 1
C(=C/[C@H]1O[C@H]2CCCNCN[C@H]12)/c1ccccc1: 4
C(=C/[C@H]1O[C@H]2CCCNCN[C@@H]12)/c1ccccc1: 7